## Calculated geometry (isolated molecules, Å, at the energy minimum)

14
C6H6OS
C -1.8969 -0.4582 -1.2692
H 0.8551 1.8589 2.9923
O -2.5812 -1.0166 -2.3007
C -0.5850 -0.5846 -1.0427
H 2.1388 -0.6652 -0.2969
C 1.8777 0.6144 1.4938
S -0.6365 1.0029 1.2626
C 0.8394 1.2551 2.1015
H -1.9704 -1.5187 -2.8462
H 0.0179 -1.1783 -1.7218
C 1.4713 -0.0922 0.3292
C 0.1294 0.0201 0.0674
H 2.8914 0.6441 1.8612
H -2.5512 0.1183 -0.6305

Structure: O/C=C/c1cccs1

14
C4H5F3O2
C 0.1091 2.6027 0.3500
F -0.3261 2.8104 -0.8945
C 0.2290 -2.1257 -0.2667
H 0.8762 -1.8343 -1.0990
O -0.8864 -2.8763 -0.7240
H -0.7848 -1.0521 1.3958
H -1.4458 -2.2890 -1.2365
F -0.3872 3.5360 1.1335
C 0.1342 0.3038 0.1004
O -0.2779 1.4061 0.8311
H 0.7907 -2.8081 0.3679
F 1.4369 2.7278 0.3208
H 0.7203 0.5158 -0.7826
C -0.1881 -0.9170 0.5038

Structure: OC/C=C/OC(F)(F)F